**Conformers (calculated, isolated molecules, atoms numbered as in the SMILES, hydrogens last, from a machine-learned potential, ±0.1 kcal/mol)**

**CC(=O)C[C@@H](O)CCF**

| conformer | shape | relative energy (kcal/mol) |
| --- | --- | --- |
| 1 | C1-C2-C4-C5 173°; C2-C4-C5-O6 62°; C4-C5-O6-H16 -62°; C4-C5-C7-C8 -64°; C5-C7-C8-F9 74°; hydrogen bond O6-H···O3 2.06 Å | 0.00 |
| 2 | C1-C2-C4-C5 174°; C2-C4-C5-O6 61°; C4-C5-O6-H16 -62°; C4-C5-C7-C8 179°; C5-C7-C8-F9 -176°; hydrogen bond O6-H···O3 2.07 Å | 0.32 |
| 3 | C1-C2-C4-C5 -153°; C2-C4-C5-O6 -66°; C4-C5-O6-H16 55°; C4-C5-C7-C8 57°; C5-C7-C8-F9 -74°; hydrogen bond O6-H···O3 2.04 Å | 0.65 |
| 4 | C1-C2-C4-C5 174°; C2-C4-C5-O6 60°; C4-C5-O6-H16 -63°; C4-C5-C7-C8 57°; C5-C7-C8-F9 55°; hydrogen bond O6-H···O3 2.05 Å | 1.16 |
| 5 | C1-C2-C4-C5 -178°; C2-C4-C5-O6 167°; C4-C5-O6-H16 171°; C4-C5-C7-C8 167°; C5-C7-C8-F9 59° | 1.50 |

**COC(=O)O**

| conformer | shape | relative energy (kcal/mol) |
| --- | --- | --- |
| 1 | C1-O2-C3-O4 0°; O2-C3-O5-H9 -180° | 0.00 |
| 2 | C1-O2-C3-O4 0°; O2-C3-O5-H9 0° | 1.37 |
| 3 | C1-O2-C3-O4 -179°; O2-C3-O5-H9 180° | 3.48 |

**ClC/C=C\CC1CC1**

| conformer | shape | relative energy (kcal/mol) |
| --- | --- | --- |
| 1 | Cl1-C2-C3-C4 104°; C3-C4-C5-C6 -114°; C4-C5-C6-C7 83° | 0.00 |
| 2 | Cl1-C2-C3-C4 -108°; C3-C4-C5-C6 118°; C4-C5-C6-C7 152° | 0.08 |
| 3 | Cl1-C2-C3-C4 113°; C3-C4-C5-C6 117°; C4-C5-C6-C7 81° | 0.17 |
| 4 | Cl1-C2-C3-C4 113°; C3-C4-C5-C6 109°; C4-C5-C6-C7 -157° | 0.33 |
| 5 | Cl1-C2-C3-C4 120°; C3-C4-C5-C6 -99°; C4-C5-C6-C7 -29° | 0.44 |

**OC/C=N\Cc1ccc(C(F)(F)F)cc1**

| conformer | shape | relative energy (kcal/mol) |
| --- | --- | --- |
| 1 | H16-O1-C2-C3 70°; O1-C2-C3-N4 -172°; C3-N4-C5-C6 93°; N4-C5-C6-C7 44°; C8-C9-C10-F11 -38° | 0.00 |
| 2 | H16-O1-C2-C3 -52°; O1-C2-C3-N4 -53°; C3-N4-C5-C6 110°; N4-C5-C6-C7 -126°; C8-C9-C10-F11 -36° | 0.10 |
| 3 | H16-O1-C2-C3 -66°; O1-C2-C3-N4 103°; C3-N4-C5-C6 -71°; N4-C5-C6-C7 -43°; C8-C9-C10-F11 151° | 0.39 |
| 4 | H16-O1-C2-C3 -65°; O1-C2-C3-N4 101°; C3-N4-C5-C6 -81°; N4-C5-C6-C7 -60°; C8-C9-C10-F11 -60° | 0.44 |
| 5 | H16-O1-C2-C3 -61°; O1-C2-C3-N4 -54°; C3-N4-C5-C6 -148°; N4-C5-C6-C7 153°; C8-C9-C10-F11 85° | 0.58 |